# Calculated geometry (gas phase, Å, at the energy minimum)

41
C15H17N3O5S
O -0.216 0.199 -0.320
S 2.537 -1.919 -2.505
N -1.531 2.179 0.724
C -1.171 0.635 -1.130
N 3.810 -1.842 1.164
C 3.384 -2.047 -0.994
C -1.160 -2.572 -1.177
C 1.649 0.783 2.580
H 1.746 0.317 -2.077
C -3.779 3.264 -0.524
H -3.328 1.840 -2.094
H -2.995 -1.918 -1.164
H 2.732 0.865 2.675
O 1.228 1.923 1.858
C -2.227 3.164 1.290
H -1.068 -2.238 -2.211
H -3.881 4.530 1.219
C 1.307 -0.678 -2.016
H 0.535 -0.754 -2.775
C 0.085 -2.239 -0.378
H -0.169 -2.334 0.678
H 1.671 -1.359 2.462
H 0.311 1.808 1.564
C -1.950 1.735 -0.466
C 1.807 -0.561 0.443
N 4.459 -2.758 -0.805
O -1.406 0.258 -2.252
C 2.971 -1.469 0.243
H 0.848 -2.988 -0.594
C -3.059 2.244 -1.130
H 0.193 -0.602 1.878
H -1.861 3.512 2.247
C -3.356 3.734 0.711
O 4.736 -2.634 0.539
C 0.718 -0.870 -0.612
O -2.268 -1.945 -0.541
C 1.280 -0.521 1.885
H -4.649 3.686 -1.007
H 2.138 0.453 0.198
H 1.227 0.778 3.590
H -1.296 -3.656 -1.178
SMILES: O=C(O[C@@]1(CCO)CSc2nonc2[C@@H]1CCO)c1ccccn1

29
C10H12ClF3O3
H 0.798 -2.861 -1.962
O 0.608 2.237 3.657
H -0.734 -2.178 -0.164
C -0.987 -1.923 -1.193
H -2.064 -2.043 -1.306
C 0.449 0.002 -0.589
H 0.280 -2.240 -4.299
H -0.672 -3.769 -2.327
H -0.402 2.706 1.876
H -0.554 0.260 -3.625
F -0.186 2.183 5.660
H 0.984 -0.337 -3.007
H 2.589 1.877 2.012
F -1.189 1.011 4.154
C -0.092 -0.508 -3.008
F -1.364 3.146 4.136
C -0.606 -0.457 -1.554
H 1.723 2.473 0.507
C 0.418 2.124 2.273
Cl 1.177 -0.563 2.532
C -0.256 -2.768 -2.233
C -0.389 -1.928 -3.499
O 1.636 -0.102 -0.706
O -0.145 0.525 0.538
C -0.521 2.138 4.387
H -1.412 -1.995 -3.874
C 0.713 0.826 1.589
H -1.469 0.194 -1.436
C 1.666 1.969 1.459
SMILES: O=C(O[C@@]1(Cl)C[C@@H]1OC(F)(F)F)C1CCCC1

26
C9H8ClN5O2S
C -2.107 1.472 -0.697
N 4.175 -3.887 0.625
C 0.870 -2.131 -0.185
N -0.122 -4.194 -0.572
N 3.284 -4.734 0.328
S 3.631 -2.243 0.573
H -2.217 3.582 -1.157
O 1.750 0.007 0.219
H -0.695 1.323 1.646
H -3.300 3.089 0.132
C 0.789 -0.638 -0.116
C -2.309 2.933 -0.288
C -1.182 3.241 0.732
N -0.188 -2.850 -0.514
H -2.639 0.797 -0.025
C -0.335 1.964 0.838
C -0.628 1.233 -0.464
Cl 0.317 1.954 -1.808
C 2.086 -2.747 0.115
N 0.984 -4.840 -0.309
H -0.569 4.066 0.377
H -2.402 1.244 -1.718
H 0.723 2.147 0.987
H -1.576 3.525 1.705
C 2.068 -4.136 0.028
O -0.410 -0.175 -0.452
SMILES: O=C(OC1(Cl)CCCC1)c1nnnc2nnsc12

28
C10H11ClFNO4
H -1.278 -2.339 2.745
Cl 1.603 -3.736 2.175
H 0.307 1.220 1.506
C -0.461 -1.100 0.106
C 0.045 3.643 -3.270
C 0.318 0.317 2.112
N -0.460 -1.995 2.273
O 1.078 2.775 -3.488
C 0.898 1.733 -2.654
H -1.676 3.630 -1.931
H 0.051 4.532 -3.873
O -0.015 -0.107 -0.774
C -0.668 -0.718 1.577
H 1.658 -0.950 2.669
O -1.737 1.256 -0.212
F -1.658 -1.595 -0.376
H 1.630 0.948 -2.691
C 0.142 -2.973 1.411
C -0.225 1.914 -1.907
H -0.001 0.585 3.122
O 1.645 -0.164 2.112
C 0.539 -2.231 0.141
C -0.768 1.026 -0.884
C -0.783 3.171 -2.313
H -0.511 -3.818 1.216
H -1.684 -0.357 1.713
H 0.478 -2.852 -0.748
H 1.535 -1.812 0.244
SMILES: O=C(O[C@@]1(F)C[C@@H](Cl)N[C@H]1CO)c1ccoc1

28
C10H11ClFNO4
H -1.801 1.650 -1.500
C -1.155 1.663 -2.359
O -2.379 -0.352 2.812
C 1.774 -0.775 2.443
C -0.414 -0.980 1.720
C -1.311 2.389 -3.488
O -0.015 -0.179 -0.499
C 0.706 -0.041 -1.646
H 2.530 -0.171 2.929
H -2.315 -0.740 0.765
H 2.560 -1.636 0.580
C 1.894 -0.856 0.929
C 0.526 1.250 -3.775
C 0.054 0.912 -2.545
H -0.616 -2.003 2.054
H -3.188 0.159 2.777
H 2.244 0.103 0.554
O -0.290 2.147 -4.362
Cl 2.027 -2.453 3.175
H 1.391 0.938 -4.329
H -1.544 0.780 1.280
N 0.466 -0.275 2.642
H -2.051 3.092 -3.819
C -1.728 -0.260 1.551
C 0.455 -1.102 0.460
F 0.306 -2.352 -0.076
O 1.734 -0.620 -1.870
H 0.140 -0.290 3.597
SMILES: O=C(O[C@@]1(F)C[C@H](Cl)N[C@H]1CO)c1ccoc1

27
C10H12FNO2S
H 0.876 -1.524 0.578
H 3.270 1.550 -0.949
H -3.638 0.706 -0.353
C -2.561 0.504 1.517
C -4.619 0.906 2.677
H 2.399 0.847 -2.301
C 2.550 0.779 -1.222
H 0.790 2.000 -0.816
C 0.742 -1.439 -0.500
F -0.083 0.013 -2.137
C 1.230 1.052 -0.504
S -3.008 0.596 3.169
H 1.901 -1.696 -2.295
O -1.043 0.204 -0.197
C -3.658 0.714 0.724
H 1.388 1.082 0.573
H 4.023 -0.789 -1.396
O -0.280 0.066 1.937
C 0.235 -0.047 -0.801
C 3.086 -0.605 -0.869
H 3.306 -0.645 0.202
N -4.830 0.942 1.387
H -0.022 -2.152 -0.811
H -5.398 1.059 3.407
C 2.068 -1.686 -1.216
C -1.169 0.234 1.138
H 2.445 -2.671 -0.941
SMILES: O=C(OC1(F)CCCCC1)c1cncs1